A distorted molecule: computed positions (Å) and forces (eV/Å, ±0.009); atoms in the order of the SMILES, hydrogens last

# NCC(=O)NCC(F)(F)F

Energy above the relaxed shape: 0.420 eV

N1: at (-1.160, 2.096, 0.421); force (-0.154, -0.076, 1.180)
C2: at (-0.281, 1.973, -0.713); force (-0.413, 2.295, -1.089)
C3: at (0.338, 0.655, -0.944); force (-4.717, -0.394, 4.438)
O4: at (1.245, 0.438, -1.601); force (5.858, -0.609, -4.670)
N5: at (-0.294, -0.326, -0.252); force (-1.017, -0.715, 0.771)
C6: at (0.136, -1.691, -0.291); force (-0.050, 0.052, 0.274)
C7: at (0.733, -2.138, 1.012); force (0.328, 0.673, 0.523)
F8: at (1.826, -1.403, 1.320); force (-0.606, -0.307, 0.123)
F9: at (-0.161, -2.021, 2.015); force (0.312, 0.223, -0.078)
F10: at (1.103, -3.408, 0.988); force (0.138, -0.378, -0.211)
H11: at (-1.869, 2.819, 0.323); force (0.385, -0.250, -0.172)
H12: at (-0.629, 2.307, 1.275); force (-0.395, -0.141, -0.585)
H13: at (0.509, 2.724, -0.720); force (0.282, -0.079, 0.018)
H14: at (-0.844, 2.198, -1.633); force (-0.006, -0.131, 0.248)
H15: at (-1.052, -0.024, 0.350); force (0.156, -0.229, -0.151)
H16: at (-0.651, -2.400, -0.499); force (-0.474, -0.007, -0.183)
H17: at (0.895, -1.803, -1.040); force (0.376, 0.072, -0.438)